**Deprotonation enthalpies, calculated (gas phase, 298.15 K, ±0.02 eV)**

CCc1cccc(NCC#N)c1:

ion formed: atom, deprotonation enthalpy (eV)
CCc1cccc([N-]CC#N)c1: N, 15.218
CCc1cccc(N[CH-]C#N)c1: C, 15.747

C=CC(O)C(=O)OCCC:

C=C[C-](O)C(=O)OCCC: C, 15.446
C=CC([O-])C(=O)OCCC: O, 15.902

C#CCC(N)CCN:

[C-]#CCC(N)CCN: C, 16.220
C#CCC([NH-])CCN: N, 16.580
C#CCC(N)CC[NH-]: N, 16.735

C#CC1CC(C(=O)O)CCC1SC:

C#CC1CC(C(=O)[O-])CCC1SC: O, 14.766
C#CC1C[C-](C(=O)O)CCC1SC: C, 15.770
[C-]#CC1CC(C(=O)O)CCC1SC: C, 16.005

NC(=O)C1CNC(=O)C1:

NC(=O)C1C[N-]C(=O)C1: N, 15.170
[NH-]C(=O)C1CNC(=O)C1: N, 15.171
NC(=O)C1[CH-]C(=O)NC1: C, 15.745
NC(=O)[C-]1CNC(=O)C1: C, 15.767

NC1COC(S)C1:

NC1COC([S-])C1: S, 15.002